Distorted molecules: calculated positions (Å) and forces (eV/Å, ±0.009); atoms in the order of the SMILES, hydrogens last

**OC[C@@H](Br)c1ccc(Cl)cc1**

Energy above the relaxed shape: 0.25 eV

atom,x (Å),y (Å),z (Å),Fx (eV/Å),Fy (eV/Å),Fz (eV/Å)
O1,-0.60,-3.30,-1.45,-1.05,-0.02,0.17
C2,-0.29,-2.28,-0.52,0.37,0.83,-2.12
C3,-0.48,-0.89,-1.19,0.14,-0.10,1.50
Br4,-2.38,-0.70,-1.70,0.22,-0.05,0.03
C5,-0.07,0.22,-0.23,0.76,-0.11,-1.74
C6,1.01,1.03,-0.63,0.18,-0.23,-0.12
C7,1.48,2.03,0.23,1.35,0.46,-1.10
C8,0.85,2.21,1.42,-0.66,0.84,1.59
Cl9,1.40,3.50,2.49,-0.18,-0.49,-0.36
C10,-0.25,1.45,1.79,-0.65,0.56,2.14
C11,-0.69,0.44,0.98,-0.63,-0.60,-0.27
H12,-1.55,-3.18,-1.70,1.08,-0.13,0.27
H13,-0.87,-2.31,0.37,-0.45,-0.22,0.79
H14,0.78,-2.39,-0.30,-0.20,0.01,0.11
H15,0.08,-0.82,-2.11,-0.05,-0.10,-0.11
H16,1.54,0.88,-1.58,-0.52,0.00,0.55
H17,2.34,2.70,-0.01,-0.83,-0.79,-0.02
H18,-0.77,1.65,2.78,0.86,-0.18,-1.36
H19,-1.55,-0.18,1.25,0.24,0.31,0.07

Bond to hydrogen, length, relaxed length, force on H away from its neighbour:
O1–H12 0.99 0.96 -1.12
C2–H13 1.06 1.10 0.91
C2–H14 1.10 1.09 -0.17
C3–H15 1.08 1.09 0.06
C6–H16 1.10 1.09 -0.73
C7–H17 1.12 1.08 -1.11
C10–H18 1.14 1.08 -1.61
C11–H19 1.09 1.09 -0.35

**CC#C[C@@H]1C(=O)NC(=O)[C@@H]1c1ccc(C)cc1**

Energy above the relaxed shape: 2.34 eV

atom,x (Å),y (Å),z (Å),Fx (eV/Å),Fy (eV/Å),Fz (eV/Å)
C1,-3.33,-1.00,-1.58,2.28,1.74,0.28
C2,-2.09,-0.23,-1.87,-0.54,-1.42,0.96
C3,-0.99,0.20,-2.05,1.06,1.22,-0.44
C4,0.30,0.90,-2.23,0.19,-1.31,-2.72
C5,1.37,-0.01,-2.98,-0.04,0.47,2.63
O6,1.21,-0.81,-3.84,-0.20,-0.54,-1.17
N7,2.60,0.23,-2.32,-2.64,0.54,-0.69
C8,2.52,1.15,-1.33,3.66,1.02,3.43
O9,3.55,1.58,-0.66,-4.44,-1.41,-2.82
C10,1.00,1.38,-1.03,2.46,0.81,1.89
C11,0.64,0.62,0.33,0.30,5.37,-4.69
C12,0.15,1.54,1.22,-2.43,-1.83,4.51
C13,-0.36,0.94,2.45,2.22,-2.01,-1.33
C14,-0.17,-0.51,2.66,-0.66,2.81,-0.14
C15,-0.61,-1.15,3.99,3.56,-0.01,-1.00
C16,0.39,-1.23,1.61,-1.15,-1.57,1.31
C17,0.70,-0.72,0.37,-0.56,1.12,3.56
H18,-4.06,-0.29,-1.76,-2.14,0.88,-0.23
H19,-3.37,-1.77,-2.25,-0.40,-1.80,-1.58
H20,-3.42,-1.39,-0.59,0.26,0.01,0.78
H21,0.28,1.70,-3.00,-0.74,-0.05,0.49
H22,3.40,-0.12,-2.75,1.89,-0.50,-0.43
H23,0.97,2.50,-0.93,-0.53,-1.00,0.35
H24,-0.07,2.62,1.15,0.78,-0.64,-0.73
H25,-0.60,1.52,3.30,-0.67,0.53,0.34
H26,-0.91,-2.15,3.78,-0.26,-0.88,0.09
H27,0.29,-1.17,4.70,-1.26,-0.07,-0.89
H28,-1.38,-0.63,4.44,-1.52,1.09,0.80
H29,0.48,-2.28,1.76,0.19,-0.53,0.05
H30,1.19,-1.24,-0.32,1.33,-2.04,-2.60

Bond to hydrogen, length, relaxed length, force on H away from its neighbour:
C1–H18 1.03 1.08 2.15
C1–H19 1.02 1.09 2.41
C1–H20 1.07 1.09 0.70
C4–H21 1.11 1.09 -0.36
N7–H22 0.97 1.01 1.92
C10–H23 1.12 1.08 -0.95
C12–H24 1.10 1.07 -0.73
C13–H25 1.06 1.08 0.72
C15–H26 1.06 1.08 0.88
C15–H27 1.15 1.09 -1.54
C15–H28 1.03 1.09 2.03
C16–H29 1.06 1.08 0.55
C17–H30 0.99 1.08 3.53

**C/C(=C\C(N)=O)Cc1ccccc1**

Energy above the relaxed shape: 2.12 eV

atom,x (Å),y (Å),z (Å),Fx (eV/Å),Fy (eV/Å),Fz (eV/Å)
C1,2.20,1.66,-1.46,-3.19,0.79,-2.26
C2,1.10,0.93,-0.73,1.21,-1.56,-1.03
C3,0.12,1.47,-0.02,-1.67,-0.48,0.88
C4,-0.15,2.89,0.12,2.34,3.91,-1.60
N5,-1.27,3.21,0.75,-0.46,-4.58,0.51
O6,0.56,3.85,-0.31,-0.92,-2.33,0.77
C7,1.20,-0.62,-0.85,-0.60,1.38,1.25
C8,0.16,-1.43,-0.10,1.79,1.95,-1.48
C9,-0.99,-1.74,-0.70,-2.80,-1.21,-2.80
C10,-1.96,-2.54,-0.04,1.89,3.57,-5.21
C11,-1.71,-2.78,1.19,-2.96,-4.83,8.86
C12,-0.62,-2.50,1.98,1.85,3.86,-7.87
C13,0.36,-1.74,1.20,0.09,-1.81,3.76
H14,2.18,1.34,-2.55,-0.02,0.13,1.05
H15,3.13,1.39,-1.12,2.32,-0.52,1.10
H16,2.02,2.74,-1.47,0.35,-0.55,0.33
H17,-0.64,0.81,0.44,0.72,0.45,-0.37
H18,-1.92,2.50,0.99,-0.20,-0.64,0.19
H19,-1.61,4.06,0.89,-0.86,4.52,0.26
H20,1.18,-0.86,-1.89,0.13,-0.22,-0.76
H21,2.19,-0.79,-0.46,0.61,-0.63,0.03
H22,-1.23,-1.48,-1.79,0.70,-0.16,1.59
H23,-2.81,-2.70,-0.59,-1.92,-0.91,-0.55
H24,-2.50,-3.41,1.81,1.28,1.25,-1.51
H25,-0.46,-2.78,2.90,0.54,-1.42,4.72
H26,1.33,-1.49,1.63,-0.22,0.01,0.16

Bond to hydrogen, length, relaxed length, force on H away from its neighbour:
C1–H14 1.14 1.08 -1.04
C1–H15 1.03 1.09 2.60
C1–H16 1.09 1.08 -0.60
C3–H17 1.11 1.09 -0.92
N5–H18 0.99 1.01 0.64
N5–H19 0.93 1.01 4.50
C7–H20 1.07 1.09 0.79
C7–H21 1.08 1.10 0.67
C9–H22 1.15 1.09 -1.70
C10–H23 1.02 1.08 2.03
C11–H24 1.19 1.08 -2.31
C12–H25 0.97 1.08 4.95
C13–H26 1.09 1.08 -0.13

**CC(C)[C@@H]1COC(=O)[C@@H]1Cl**

Energy above the relaxed shape: 6.16 eV

atom,x (Å),y (Å),z (Å),Fx (eV/Å),Fy (eV/Å),Fz (eV/Å)
C1,0.89,2.00,0.73,-5.11,-8.27,3.73
C2,0.73,0.81,-0.33,-4.96,3.02,1.37
C3,-0.05,1.54,-1.62,2.35,-2.27,1.07
C4,-0.34,-0.28,0.31,-1.10,3.88,-9.98
C5,0.15,-0.83,1.38,-3.13,-1.95,9.89
O6,-0.73,-2.24,1.57,1.74,2.57,3.26
C7,-1.09,-2.47,0.43,-5.39,-7.45,-9.52
O8,-1.80,-3.60,-0.03,3.66,5.96,3.07
C9,-0.66,-1.46,-0.78,5.77,-0.77,10.32
Cl10,0.84,-2.11,-1.48,0.27,-0.03,0.02
H11,1.23,1.49,1.77,-0.13,1.92,-2.36
H12,-0.22,2.25,0.91,1.58,0.08,0.05
H13,1.31,2.78,0.37,3.49,5.05,-1.95
H14,1.59,0.25,-0.45,1.68,-0.59,-1.12
H15,0.66,2.23,-2.10,-0.90,0.27,0.51
H16,-0.16,0.75,-2.33,0.09,-0.82,-0.94
H17,-1.10,1.80,-1.45,0.56,0.81,0.63
H18,-1.27,0.16,0.54,-1.30,1.02,-0.22
H19,-0.18,-0.27,2.43,1.48,-1.55,-2.61
H20,1.00,-1.32,1.36,4.81,-1.57,0.15
H21,-1.26,-1.50,-1.50,-5.44,0.68,-5.38

Bond to hydrogen, length, relaxed length, force on H away from its neighbour:
C1–H11 1.21 1.09 -2.88
C1–H12 1.15 1.09 -1.50
C1–H13 0.96 1.08 6.39
C2–H14 1.03 1.09 1.85
C3–H15 1.10 1.08 -0.63
C3–H16 1.07 1.09 1.22
C3–H17 1.09 1.09 -0.25
C4–H18 1.05 1.10 1.52
C5–H19 1.23 1.09 -3.32
C5–H20 0.98 1.10 4.95
C9–H21 0.94 1.08 7.58